Electron affinities of radicals (calculated, isolated molecules, 298.15 K, ±2 kJ/mol)

radical	anion	electron affinity (kJ/mol)
CC(=O)O[C](N)C(=O)OCCN	CC(=O)O[C-](N)C(=O)OCCN	134
COC(=O)N[CH]C(N)=O	COC(=O)N[CH-]C(N)=O	139
CC(=O)OC(N)C(=O)OCC[NH]	CC(=O)OC(N)C(=O)OCC[NH-]	149
C=C[CH]C(=O)NCNC(C)=O	C=C[CH-]C(=O)NCNC(C)=O	182
[CH2]C(=O)NCNC(=O)CC=C	C=CCC(=O)NCNC([CH2-])=O	190
N#Cc1ccc2c([O])c[nH]c2c1	N#Cc1ccc2c([O-])c[nH]c2c1	204
CS(=O)(=O)[C]1CCN(C(=O)O)CC1	CS(=O)(=O)[C-]1CCN(C(=O)O)CC1	208
[CH2]C(=O)OC(N)C(=O)OCCN	[CH2-]C(=O)OC(N)C(=O)OCCN	209
O=C(O)[CH]CCBr	O=C(O)[CH-]CCBr	209
[CH2]S(=O)(=O)C1CCN(C(=O)O)CC1	[CH2-]S(=O)(=O)C1CCN(C(=O)O)CC1	242
C[Si](C)(C)C=NOC(=O)[CH]B(O)O	C[Si](C)(C)C=NOC(=O)[CH-]B(O)O	265
[O]Cc1cc(C(=O)O)no1	O=C(O)c1cc(C[O-])on1	276
COC(=O)[CH]C(=O)Oc1ccccc1	COC(=O)[CH-]C(=O)Oc1ccccc1	293
C=CCC(=O)NC[N]C(C)=O	C=CCC(=O)NC[N-]C(C)=O	311
COC(=O)[N]CC(N)=O	COC(=O)[N-]CC(N)=O	313
C=CCC(=O)[N]CNC(C)=O	C=CCC(=O)[N-]CNC(C)=O	315
COC(=O)NCC([NH])=O	COC(=O)NCC([NH-])=O	326
[C]#CC(=C)C=CC(F)(F)F	[C-]#CC(=C)C=CC(F)(F)F	344
C[Si](C)(C)C=NOC(=O)CB([O])O	C[Si](C)(C)C=NOC(=O)CB([O-])O	346
[O]C(=O)CCCBr	O=C([O-])CCCBr	354
CS(=O)(=O)C1CCN(C([O])=O)CC1	CS(=O)(=O)C1CCN(C(=O)[O-])CC1	366
[O]C(=O)c1cc(CO)on1	O=C([O-])c1cc(CO)on1	386
[C]#Cc1ccnc([N+](=O)[O-])c1	[C-]#Cc1ccnc([N+](=O)[O-])c1	393